Conformers (calculated, isolated molecules, atoms numbered as in the SMILES, hydrogens last, machine-learned potential, ±0.4 kJ/mol)

**CC(C)c1ccc(NC(=O)c2ccnnn2)c2c1C[C@@H]2S(C)(=O)=O**

conformer  shape                                                                                                                            energy above the lowest (kJ/mol)
1          C1-C2-C4-C5 119°; C6-C7-N8-C9 -12°; C7-N8-C9-O10 2°; N8-C9-C11-C12 -178°; C19-C20-S21-C22 -50°; hydrogen bond N8-H···O23 2.18 Å  0.0
2          C1-C2-C4-C5 115°; C6-C7-N8-C9 -150°; C7-N8-C9-O10 9°; N8-C9-C11-C12 173°; C19-C20-S21-C22 -53°                                   0.8
3          C1-C2-C4-C5 117°; C6-C7-N8-C9 -7°; C7-N8-C9-O10 0°; N8-C9-C11-C12 -173°; C19-C20-S21-C22 82°; hydrogen bond N8-H···O24 2.14 Å    1.1
4          C1-C2-C4-C5 63°; C6-C7-N8-C9 -13°; C7-N8-C9-O10 1°; N8-C9-C11-C12 -176°; C19-C20-S21-C22 85°; hydrogen bond N8-H···O24 2.13 Å    3.0
5          C1-C2-C4-C5 -69°; C6-C7-N8-C9 -150°; C7-N8-C9-O10 7°; N8-C9-C11-C12 175°; C19-C20-S21-C22 82°                                    3.6

**CC(C)c1ccc(N[C@@H](c2nncs2)[P@@](C)CC(F)F)cc1**

conformer  shape                                                                                          energy above the lowest (kJ/mol)
1          C1-C2-C4-C5 -79°; C6-C7-N8-C9 166°; C7-N8-C9-C10 79°; N8-C9-C10-N11 -159°; N8-C9-P15-C16 174°  0.0
2          C1-C2-C4-C5 120°; C6-C7-N8-C9 -14°; C7-N8-C9-C10 79°; N8-C9-C10-N11 -160°; N8-C9-P15-C16 172°  0.5
3          C1-C2-C4-C5 115°; C6-C7-N8-C9 -138°; C7-N8-C9-C10 99°; N8-C9-C10-N11 19°; N8-C9-P15-C16 -48°   3.6
4          C1-C2-C4-C5 156°; C6-C7-N8-C9 19°; C7-N8-C9-C10 58°; N8-C9-C10-N11 -146°; N8-C9-P15-C16 80°    5.1
5          C1-C2-C4-C5 62°; C6-C7-N8-C9 62°; C7-N8-C9-C10 77°; N8-C9-C10-N11 28°; N8-C9-P15-C16 -48°      10.2

**CC(C)c1ccc(N[C@@H](c2nncs2)[P@](C)CC(F)F)cc1**

conformer  shape                                                                                           energy above the lowest (kJ/mol)
1          C1-C2-C4-C5 58°; C6-C7-N8-C9 -16°; C7-N8-C9-C10 79°; N8-C9-C10-N11 -158°; N8-C9-P15-C16 -83°    0.0
2          C1-C2-C4-C5 62°; C6-C7-N8-C9 -164°; C7-N8-C9-C10 58°; N8-C9-C10-N11 -137°; N8-C9-P15-C16 -180°  0.2
3          C1-C2-C4-C5 113°; C6-C7-N8-C9 -165°; C7-N8-C9-C10 57°; N8-C9-C10-N11 -137°; N8-C9-P15-C16 180°  3.0
4          C1-C2-C4-C5 115°; C6-C7-N8-C9 21°; C7-N8-C9-C10 66°; N8-C9-C10-N11 47°; N8-C9-P15-C16 -180°     7.4
5          C1-C2-C4-C5 83°; C6-C7-N8-C9 -20°; C7-N8-C9-C10 84°; N8-C9-C10-N11 -147°; N8-C9-P15-C16 -163°   8.1

**CC(C)c1ccc(NCC2(C(F)(F)F)CCCCCC2)cc1**

conformer  shape                                                                                            energy above the lowest (kJ/mol)
1          C1-C2-C4-C5 115°; C6-C7-N8-C9 30°; C7-N8-C9-C10 82°; N8-C9-C10-C11 57°; C9-C10-C11-F12 47°       0.0
2          C1-C2-C4-C5 64°; C6-C7-N8-C9 168°; C7-N8-C9-C10 179°; N8-C9-C10-C11 63°; C9-C10-C11-F12 169°     0.3
3          C1-C2-C4-C5 -118°; C6-C7-N8-C9 153°; C7-N8-C9-C10 -88°; N8-C9-C10-C11 -78°; C9-C10-C11-F12 -63°  0.8
4          C1-C2-C4-C5 -155°; C6-C7-N8-C9 32°; C7-N8-C9-C10 80°; N8-C9-C10-C11 55°; C9-C10-C11-F12 -73°     1.7
5          C1-C2-C4-C5 42°; C6-C7-N8-C9 14°; C7-N8-C9-C10 -176°; N8-C9-C10-C11 -76°; C9-C10-C11-F12 179°    1.8

**CC(C)c1ccc(NCN(O)[C@@H]2CCOC2)cc1**

conformer  shape                                                                                          energy above the lowest (kJ/mol)
1          C1-C2-C4-C5 64°; C6-C7-N8-C9 -156°; C7-N8-C9-N10 57°; N8-C9-N10-O11 65°; C9-N10-O11-H31 -114°  0.0
2          C1-C2-C4-C5 115°; C6-C7-N8-C9 -136°; C7-N8-C9-N10 86°; N8-C9-N10-O11 55°; C9-N10-O11-H31 117°  1.6
3          C1-C2-C4-C5 119°; C6-C7-N8-C9 -135°; C7-N8-C9-N10 88°; N8-C9-N10-O11 57°; C9-N10-O11-H31 117°  1.7
4          C1-C2-C4-C5 -64°; C6-C7-N8-C9 -30°; C7-N8-C9-N10 89°; N8-C9-N10-O11 66°; C9-N10-O11-H31 -81°   4.4
5          C1-C2-C4-C5 -64°; C6-C7-N8-C9 -20°; C7-N8-C9-N10 176°; N8-C9-N10-O11 58°; C9-N10-O11-H31 113°  5.3

**CC(C)c1ccc(Oc2ccccn2)c2cccnc12**

conformer  shape                                                    energy above the lowest (kJ/mol)
1          C1-C2-C4-C5 23°; C6-C7-O8-C9 101°; C7-O8-C9-C10 180°     0.0
2          C1-C2-C4-C5 117°; C6-C7-O8-C9 -102°; C7-O8-C9-C10 -179°  3.9
3          C1-C2-C4-C5 23°; C6-C7-O8-C9 -101°; C7-O8-C9-C10 11°     5.5
4          C1-C2-C4-C5 66°; C6-C7-O8-C9 104°; C7-O8-C9-C10 -11°     8.1